**Computed enthalpies of isomers (gas phase, 298.15 K)**

**C8H7NO (±0.5 kcal/mol)**

isomer	relative enthalpy (kcal/mol)
C#C[C@@H]1CC(=O)N(C#C)C1	56.0
C#Cc1coc(C2CC2)n1	43.3
CC#CCC(=O)/C=C/C#N	34.8
C#Cc1ccncc1OC	31.3
C#Cc1cncc(CO)c1	23.7
C#Cc1ccncc1CO	23.0
C#Cc1ccnc(OC)c1	21.8
C=Cc1cnccc1C=O	0.0

**C9H12NOP (±0.5 kcal/mol)**

isomer	relative enthalpy (kcal/mol)
CC(=O)C[P@@H]Cc1ccncc1	21.8
Cc1ncccc1C(=O)P(C)C	19.2
CC(=O)c1ncccc1P(C)C	17.3
Cc1ccc(C[P@@H]C(N)=O)cc1	6.4
CP(C)c1ccc(C(N)=O)cc1	0.0

**C9H16FOP (±0.2 kcal/mol)**

isomer	relative enthalpy (kcal/mol)
C=C[C@@H](CF)OC/C=C\P(C)C	0.3
C=C[C@@H](CF)OC/C=C/P(C)C	0.0